Effects of one substituent (computed, gas phase, 298.15 K, ±0.5 kcal/mol)

Bond dissociation enthalpy:

| substituent | molecule | product | bond dissociation enthalpy (kcal/mol) |
| --- | --- | --- | --- |
| acetyl | COC(O)(O)CC(C)=O | CO[C](O)CC(C)=O + [OH] | 104.5 |
| acetamido | COC(O)(O)CNC(C)=O | CO[C](O)CNC(C)=O + [OH] | 103.8 |
| phenyl | COC(O)(O)Cc1ccccc1 | CO[C](O)Cc1ccccc1 + [OH] | 104.5 |
| H | COC(C)(O)O | CO[C](C)O + [OH] | 103.0 |
| formyl | COC(O)(O)CC=O | CO[C](O)CC=O + [OH] | 102.2 |
| 4-cyanophenyl | COC(O)(O)Cc1ccc(C#N)cc1 | CO[C](O)Cc1ccc(C#N)cc1 + [OH] | 103.8 |
| 2-thienyl | COC(O)(O)Cc1cccs1 | CO[C](O)Cc1cccs1 + [OH] | 104.5 |

| substituent | molecule | product | bond dissociation enthalpy (kcal/mol) |
| --- | --- | --- | --- |
| cyanomethyl | N#CCC1C=C1B(O)O | N#CCC1[C]=C1B(O)O + [H] | 107.8 |
| aminomethyl | NCC1C=C1B(O)O | NCC1[C]=C1B(O)O + [H] | 105.8 |
| 4-chlorophenyl | OB(O)C1=CC1c1ccc(Cl)cc1 | OB(O)C1=[C]C1c1ccc(Cl)cc1 + [H] | 104.2 |
| phenoxy | OB(O)C1=CC1Oc1ccccc1 | OB(O)C1=[C]C1Oc1ccccc1 + [H] | 107.7 |
| H | OB(O)C1=CC1 | OB(O)C1=[C]C1 + [H] | 106.6 |
| tert-butyl | CC(C)(C)C1C=C1B(O)O | CC(C)(C)C1[C]=C1B(O)O + [H] | 104.7 |

Hydrogenation of the C=O bond with [H][H]:

| substituent | molecule | product | reaction enthalpy (kcal/mol) |
| --- | --- | --- | --- |
| formyl | CC(C)(C)C(CC=O)CC=O | CC(C)(C)C(CC=O)CCO | -17.0 |
| allyl | C=CCCC(CC=O)C(C)(C)C | C=CCCC(CCO)C(C)(C)C | -15.1 |
| H | CC(CC=O)C(C)(C)C | CC(CCO)C(C)(C)C | -15.3 |
| carboxy | CC(C)(C)C(CC=O)CC(=O)O | CC(C)(C)C(CCO)CC(=O)O | -18.6 |
| propynyl | CC#CCC(CC=O)C(C)(C)C | CC#CCC(CCO)C(C)(C)C | -14.7 |
| chloromethyl | CC(C)(C)C(CC=O)CCCl | CC(C)(C)C(CCO)CCCl | -15.7 |